Computed geometry (gas phase, Å, at the energy minimum)

CS(=O)(=O)c1ccc2ccc(Br)cc2n1, C10H8BrNO2S:

Rotational constants (GHz): 1.061, 0.171, 0.152

23
C10H8BrNO2S
H -1.029 3.272 -1.211
C -0.924 -2.951 1.823
C -0.426 -2.888 0.549
Br -1.749 -1.884 4.325
C 0.460 -1.527 -1.332
C -0.045 3.514 -0.820
H -0.312 -3.791 -0.035
C -0.721 -0.540 2.063
S 1.140 2.421 -1.527
H 0.577 -2.413 -1.942
C 0.616 0.810 -0.951
H 0.264 4.507 -1.137
C -0.054 -1.647 -0.021
H -0.824 0.369 2.634
C -0.203 -0.466 0.747
O 0.984 2.419 -2.953
H -1.208 -3.895 2.264
C 0.794 -0.291 -1.815
H 1.173 -0.133 -2.813
O 2.419 2.699 -0.948
H -0.010 3.417 0.260
N 0.143 0.761 0.267
C -1.066 -1.761 2.572

CN1C[C@H](C#CC(F)F)C[C@H](OC(F)(F)F)CC[C@H]1N, C12H17F5N2O:

Rotational constants (GHz): 0.304, 0.200, 0.131

37
C12H17F5N2O
F -0.259 -1.889 3.955
H 1.060 0.365 -2.152
F 1.907 -5.293 -1.052
H -1.890 1.382 1.052
F 2.402 -4.330 -2.949
C -0.556 -0.091 1.829
C 1.327 -1.959 -0.765
H 0.658 3.244 -2.315
C 2.497 -4.201 -1.600
H 3.553 -4.223 -1.337
N -0.772 1.075 -1.338
H 1.389 3.515 -0.888
C -0.246 2.289 -0.730
H -0.326 -0.724 -2.213
C 0.188 0.011 -1.593
F -0.678 0.115 4.595
H 1.422 -0.133 0.176
H -0.346 -2.043 1.059
H 1.108 1.693 0.842
H -2.021 0.501 -2.913
C -1.200 -0.932 3.935
F -2.244 -1.368 4.618
C -1.485 1.385 -2.571
H -1.051 1.827 2.532
N 0.923 2.808 -1.442
H -1.436 -1.029 0.115
H 0.201 3.143 1.150
C -0.924 1.357 1.558
H 0.395 -0.124 2.366
C 0.664 -0.729 -0.331
C -0.485 -1.044 0.648
H -0.822 1.709 -3.385
C 1.832 -2.982 -1.156
C 0.114 2.133 0.745
O -1.594 -0.621 2.703
H -1.090 2.988 -0.766
H -2.213 2.172 -2.383

CN1C[C@H](C#CC(F)F)C[C@@H](OC(F)(F)F)CC[C@H]1N, C12H17F5N2O:

Rotational constants (GHz): 0.308, 0.217, 0.141

37
C12H17F5N2O
H 2.083 0.250 -1.705
H -0.047 1.329 -3.027
C -1.118 -0.890 1.956
C 1.130 -0.168 -2.033
H 0.921 3.601 1.167
C -1.609 -1.342 2.960
C 0.842 -1.389 -1.176
C 0.709 -1.208 0.326
F 0.190 -4.103 -1.461
C -2.260 -1.923 4.129
H 2.330 3.236 0.147
F 0.484 -3.103 -3.335
H 1.639 -0.785 0.707
N -0.789 2.951 -0.988
H 1.633 -2.119 -1.349
H -0.921 0.509 -1.771
F -1.484 -2.897 4.670
C 0.056 0.921 -2.020
H -0.537 3.893 -0.721
C 1.604 2.806 0.835
F -1.516 -3.528 -2.647
C -0.039 1.112 1.119
H -1.227 -0.309 -0.013
H -3.229 -2.358 3.896
C -0.473 -0.323 0.772
N 0.920 1.693 0.189
H 0.593 -2.203 0.755
O -0.415 -1.969 -1.643
C 0.392 2.096 -1.108
F -2.445 -0.981 5.090
H -1.277 3.012 -1.871
H 1.230 2.623 -1.581
H 2.139 2.443 1.712
H -0.929 1.738 1.240
H 1.268 -0.532 -3.051
C -0.312 -3.147 -2.255
H 0.463 1.063 2.086